# Geometry (calculated, isolated molecules, Å, at the energy minimum)

## N[C@](O)(Cl)CO, C2H6ClNO2

12
N[C@](O)(Cl)CO
O 0.4512 -0.7014 1.6371
N -1.2154 0.8710 -0.1572
H 0.7306 1.9512 -0.6747
H -0.4162 -1.7753 0.1599
O 1.0592 1.0850 -0.4119
C 0.3675 -1.0309 0.2674
H 1.1948 -0.1018 1.7384
Cl -0.2009 -0.3257 -2.2590
C -0.0002 0.2085 -0.5384
H -2.0200 0.3673 -0.5026
H 1.3051 -1.4358 -0.1157
H -1.2557 0.8878 0.8567

Rotational constants (GHz): 4.492, 2.011, 1.889

## N[C@](O)(Cl)C[SiH3], C2H8ClNOSi

14
N[C@](O)(Cl)C[SiH3]
H 1.8699 0.5064 0.8721
H -0.2783 1.6990 0.1864
H 2.3923 -0.8057 0.0114
Cl 1.4893 1.1621 -1.9486
H -1.2271 0.8597 -1.0152
H -2.7675 0.3345 1.3513
Si -1.4158 -0.2442 1.2040
H -0.6957 -0.0748 2.4783
C -0.5472 0.7059 -0.1767
N 1.5819 -0.3157 0.3632
H -1.5346 -1.6733 0.8745
O 0.4402 -1.1824 -1.3475
C 0.6945 -0.0007 -0.6797
H -0.0018 -0.9707 -2.1734

Rotational constants (GHz): 4.222, 1.257, 1.200